Conformers, calculated (isolated molecules, atoms numbered as in the SMILES, hydrogens last, machine-learned potential, ±0.4 kJ/mol):

CS[C@]12CS[C@H](P(C)C)S[C@H]1[C@@H](C(C)(C)CC=O)[C@@H]2CN:

conformer	shape	relative energy (kJ/mol)
1	C1-S2-C3-C4 -49°; S5-C6-P7-C8 58°; C11-C12-C13-C14 -165°; C12-C13-C16-C17 -56°; C13-C16-C17-O18 -107°	0.0
2	C1-S2-C3-C4 64°; S5-C6-P7-C8 174°; C11-C12-C13-C14 -44°; C12-C13-C16-C17 73°; C13-C16-C17-O18 -119°	4.1
3	C1-S2-C3-C4 -47°; S5-C6-P7-C8 64°; C11-C12-C13-C14 -42°; C12-C13-C16-C17 -178°; C13-C16-C17-O18 0°	5.7
4	C1-S2-C3-C4 164°; S5-C6-P7-C8 57°; C11-C12-C13-C14 -168°; C12-C13-C16-C17 -176°; C13-C16-C17-O18 -2°	9.3
5	C1-S2-C3-C4 -55°; S5-C6-P7-C8 58°; C11-C12-C13-C14 58°; C12-C13-C16-C17 -81°; C13-C16-C17-O18 8°	13.1

CS[C@]12CS[C@H](P(C)C)S[C@@H]1[C@H](C(C)(C)CC=O)[C@H]2CN:

conformer	shape	relative energy (kJ/mol)
1	C1-S2-C3-C4 -80°; S5-C6-P7-C8 -51°; C11-C12-C13-C14 -176°; C12-C13-C16-C17 -70°; C13-C16-C17-O18 -17°; S2 on C3 axial; C19 on C3 equatorial; P7 on C6 equatorial; C12 on C11 equatorial	0.0
2	C1-S2-C3-C4 -80°; S5-C6-P7-C8 -80°; C11-C12-C13-C14 -176°; C12-C13-C16-C17 -70°; C13-C16-C17-O18 -16°; S2 on C3 axial; C19 on C3 equatorial; P7 on C6 equatorial; C12 on C11 equatorial	4.3
3	C1-S2-C3-C4 -81°; S5-C6-P7-C8 168°; C11-C12-C13-C14 -176°; C12-C13-C16-C17 -70°; C13-C16-C17-O18 -17°; S2 on C3 axial; C19 on C3 equatorial; P7 on C6 equatorial; C12 on C11 equatorial	8.7
4	C1-S2-C3-C4 -72°; S5-C6-P7-C8 -80°; C11-C12-C13-C14 66°; C12-C13-C16-C17 66°; C13-C16-C17-O18 -120°; S2 on C3 axial; C19 on C3 equatorial; P7 on C6 equatorial; C12 on C11 equatorial	14.1
5	C1-S2-C3-C4 -71°; S5-C6-P7-C8 -81°; C11-C12-C13-C14 -173°; C12-C13-C16-C17 -177°; C13-C16-C17-O18 -104°; S2 on C3 axial; C19 on C3 equatorial; P7 on C6 equatorial; C12 on C11 equatorial	16.5

COC(CCC#N)(OC)C(C)C:

conformer	shape	relative energy (kJ/mol)
1	C1-O2-C3-C4 -179°; O2-C3-C4-C5 169°; C3-C4-C5-C6 -160°; O2-C3-O8-C9 -56°; O2-C3-C10-C11 59°	0.0
2	C1-O2-C3-C4 173°; O2-C3-C4-C5 62°; C3-C4-C5-C6 -167°; O2-C3-O8-C9 59°; O2-C3-C10-C11 -171°	0.3
3	C1-O2-C3-C4 -180°; O2-C3-C4-C5 -22°; C3-C4-C5-C6 79°; O2-C3-O8-C9 59°; O2-C3-C10-C11 -177°	1.3
4	C1-O2-C3-C4 -175°; O2-C3-C4-C5 173°; C3-C4-C5-C6 88°; O2-C3-O8-C9 -56°; O2-C3-C10-C11 -78°	4.2
5	C1-O2-C3-C4 -170°; O2-C3-C4-C5 -63°; C3-C4-C5-C6 179°; O2-C3-O8-C9 -59°; O2-C3-C10-C11 160°	6.7

O/N=C/C#C[C@H]1CC[C@@H]1C#Cc1ccc2[nH]nc(C(F)F)c2n1:

conformer	shape	relative energy (kJ/mol)
1	H24-O1-N2-C3 180°; N17-C18-C19-F20 121°	0.0
2	H24-O1-N2-C3 -180°; N17-C18-C19-F20 -50°	2.2
3	H24-O1-N2-C3 180°; N17-C18-C19-F20 -57°	2.3
4	H24-O1-N2-C3 -180°; N17-C18-C19-F20 -53°	2.5
5	H24-O1-N2-C3 179°; N17-C18-C19-F20 -55°	3.2